# Vibrations (calculated, gas phase, harmonic)

## N[C@@H](F)S(=O)(=O)c1ccncc1, C6H7FN2O2S

Vibrational wavenumbers, cm⁻¹: 39, 58, 76, 176, 191, 223, 264, 288, 311, 342, 378, 416, 479, 553, 562, 622, 670, 727, 740, 757, 788, 837, 891, 987, 1003, 1007, 1011, 1089, 1098, 1124, 1169, 1188, 1237, 1246, 1253, 1307, 1349, 1379, 1421, 1435, 1515, 1610, 1622, 1662, 3113, 3185, 3188, 3217, 3223, 3520, 3639
Zero-point energy: 360.0 kJ/mol
Entropy at 298.15 K (vibrations below 60 cm^-1 counted as 60): 436.2 J/(mol K)
Rotational constants (GHz): 1.687, 0.584, 0.535

## O=S(=O)(Nc1nn[nH]n1)c1ccnc2cccnc12, C9H7N7O2S

Vibrational wavenumbers, cm⁻¹: 19, 25, 40, 96, 132, 147, 179, 186, 253, 284, 293, 326, 360, 381, 438, 465, 471, 521, 542, 556, 568, 572, 613, 641, 658, 699, 725, 771, 803, 835, 838, 841, 852, 887, 908, 977, 995, 1008, 1010, 1036, 1043, 1067, 1077, 1144, 1161, 1184, 1204, 1231, 1244, 1266, 1274, 1308, 1317, 1389, 1412, 1424, 1427, 1463, 1502, 1526, 1536, 1584, 1607, 1631, 1647, 3177, 3178, 3204, 3218, 3218, 3511, 3664
Zero-point energy: 471.3 kJ/mol
Entropy at 298.15 K (vibrations below 60 cm^-1 counted as 60): 504.8 J/(mol K)
Rotational constants (GHz): 0.498, 0.322, 0.283

## C(/CCC1COC1)=N/[C@@H]1CSC[C@H]2CCCCC[C@H]21, C16H27NOS

Vibrational wavenumbers, cm⁻¹: 16, 31, 42, 67, 79, 80, 100, 132, 154, 157, 194, 209, 239, 264, 276, 294, 331, 343, 360, 375, 405, 418, 441, 454, 497, 538, 566, 624, 690, 724, 762, 764, 771, 811, 830, 833, 854, 857, 863, 880, 888, 909, 938, 949, 955, 973, 982, 986, 1006, 1029, 1033, 1041, 1044, 1060, 1086, 1092, 1094, 1112, 1120, 1135, 1138, 1164, 1167, 1178, 1186, 1196, 1221, 1231, 1241, 1244, 1254, 1258, 1274, 1288, 1293, 1313, 1315, 1322, 1328, 1338, 1350, 1353, 1361, 1373, 1378, 1379, 1391, 1399, 1401, 1408, 1412, 1413, 1421, 1461, 1470, 1484, 1488, 1492, 1494, 1501, 1502, 1507, 1516, 1538, 1712, 2981, 3003, 3012, 3014, 3016, 3018, 3025, 3027, 3027, 3030, 3034, 3037, 3038, 3051, 3055, 3060, 3061, 3066, 3071, 3073, 3073, 3076, 3086, 3091, 3094, 3101, 3105
Zero-point energy: 1084.0 kJ/mol
Entropy at 298.15 K (vibrations below 60 cm^-1 counted as 60): 588.4 J/(mol K)
Rotational constants (GHz): 0.773, 0.133, 0.123

## CC(=O)N[C@H]1CC[C@@H](/C=C\c2ccsn2)CC1, C13H18N2OS

Vibrational wavenumbers, cm⁻¹: 11, 32, 47, 50, 69, 83, 104, 128, 164, 215, 231, 261, 308, 321, 359, 368, 386, 440, 455, 478, 488, 523, 546, 627, 633, 665, 672, 691, 708, 750, 799, 806, 838, 851, 857, 877, 899, 925, 942, 954, 962, 988, 1001, 1005, 1022, 1059, 1059, 1089, 1109, 1118, 1137, 1162, 1167, 1223, 1225, 1254, 1278, 1290, 1298, 1328, 1336, 1342, 1345, 1363, 1384, 1390, 1393, 1404, 1418, 1434, 1451, 1480, 1486, 1494, 1495, 1497, 1508, 1527, 1547, 1688, 1742, 3011, 3021, 3026, 3030, 3052, 3056, 3060, 3078, 3080, 3082, 3100, 3140, 3149, 3149, 3181, 3242, 3262, 3648
Zero-point energy: 774.1 kJ/mol
Entropy at 298.15 K (vibrations below 60 cm^-1 counted as 60): 551.5 J/(mol K)
Rotational constants (GHz): 1.686, 0.134, 0.133

## CC(=O)N[C@H]1CC[C@H](/C=C/c2ccsn2)CC1, C13H18N2OS

Vibrational wavenumbers, cm⁻¹: 22, 29, 40, 46, 51, 81, 93, 100, 146, 196, 230, 259, 268, 334, 351, 361, 390, 397, 448, 466, 480, 485, 505, 584, 628, 655, 669, 676, 725, 760, 801, 819, 843, 851, 860, 898, 906, 916, 950, 959, 978, 994, 996, 1012, 1045, 1059, 1076, 1087, 1108, 1119, 1158, 1167, 1178, 1225, 1246, 1263, 1266, 1286, 1299, 1321, 1327, 1336, 1341, 1355, 1375, 1388, 1392, 1403, 1412, 1418, 1439, 1480, 1486, 1491, 1494, 1497, 1506, 1536, 1547, 1708, 1741, 3003, 3009, 3015, 3019, 3026, 3056, 3057, 3077, 3080, 3083, 3097, 3131, 3140, 3148, 3169, 3230, 3251, 3645
Zero-point energy: 772.0 kJ/mol
Entropy at 298.15 K (vibrations below 60 cm^-1 counted as 60): 561.2 J/(mol K)
Rotational constants (GHz): 2.038, 0.110, 0.108